# Proton affinities of C#CCC(O)=CC(C)=O, calculated (gas phase, 298.15 K, ±0.5 kcal/mol)

ion formed            atom  proton affinity (kcal/mol)
C#CCC(O)=CC(C)=[OH+]  O     208.5